Enthalpies of isomers, calculated (gas phase, 298.15 K)

C10H16O3Si (±0.03 eV)

| isomer | enthalpy above the lowest of these (eV) |
| --- | --- |
| C[Si](C)(C)[C@@H](O)C(=O)Cc1ccco1 | 0.000 |
| COc1ccc([C@@H](O)[C@H](O)C[SiH3])cc1 | 0.958 |
| COc1ccc([C@@](O)(C[SiH3])OC)cc1 | 1.124 |
| COC(C[SiH3])(OC)Oc1ccccc1 | 1.303 |

C7H9FOS (±0.009 eV)

| isomer | enthalpy above the lowest of these (eV) |
| --- | --- |
| C=C[C@@H](CF)S/C=C/C=O | 0.000 |
| C=C[C@@H](CF)S/C=C\C=O | 0.037 |

C8H12N2O (±0.02 eV)

| isomer | enthalpy above the lowest of these (eV) |
| --- | --- |
| CN(C)c1cccc(CO)n1 | 0.000 |
| CC(C)(C)n1cc(C=O)cn1 | 0.127 |
| CC(=O)NC[C@@H](C#N)C1CC1 | 0.193 |
| NNc1cccc(CCO)c1 | 0.681 |
| COc1cc(C2CCC2)[nH]n1 | 1.321 |